Calculated electron affinities of radicals (gas phase, 298.15 K, ±0.02 eV)

radical: anion, electron affinity (eV)
CCc1c[nH]c2cc([NH])ccc12: CCc1c[nH]c2cc([NH-])ccc12, 1.415
CCC1=C[N]c2cc(N)ccc21: CCc1c[n-]c2cc(N)ccc12, 2.073
CCC1=C[N]c2cc(N(C)C)ccc21: CCc1c[n-]c2cc(N(C)C)ccc12, 2.116